Computed conformers (gas phase, atoms numbered as in the SMILES, hydrogens last, ±0.4 kJ/mol):

**Cn1cnc(OC[C@@H]2C[C@H]3CCCC[C@H]32)n1**

| conformer | shape | energy above the lowest (kJ/mol) |
| --- | --- | --- |
| 1 | N4-C5-O6-C7 180°; C5-O6-C7-C8 180°; O6-C7-C8-C9 173° | 0.0 |
| 2 | N4-C5-O6-C7 10°; C5-O6-C7-C8 74°; O6-C7-C8-C9 162° | 0.4 |
| 3 | N4-C5-O6-C7 -176°; C5-O6-C7-C8 79°; O6-C7-C8-C9 169° | 0.7 |
| 4 | N4-C5-O6-C7 0°; C5-O6-C7-C8 -180°; O6-C7-C8-C9 53° | 2.0 |
| 5 | N4-C5-O6-C7 1°; C5-O6-C7-C8 95°; O6-C7-C8-C9 55° | 2.5 |

**Cn1cnc(Sc2cnccn2)n1**

| conformer | shape | energy above the lowest (kJ/mol) |
| --- | --- | --- |
| 1 | N4-C5-S6-C7 63°; C5-S6-C7-C8 11° | 0.0 |
| 2 | N4-C5-S6-C7 58°; C5-S6-C7-C8 10° | 0.1 |
| 3 | N4-C5-S6-C7 85°; C5-S6-C7-C8 -1° | 0.6 |
| 4 | N4-C5-S6-C7 -162°; C5-S6-C7-C8 34° | 3.5 |
| 5 | N4-C5-S6-C7 -153°; C5-S6-C7-C8 33° | 3.5 |

**Cn1cnc2cccc([C@@](C)(CN)NCNC(=O)c3nnsn3)c21**

| conformer | shape | energy above the lowest (kJ/mol) |
| --- | --- | --- |
| 1 | C8-C9-C10-C11 -12°; C9-C10-C12-N13 -60°; C10-C12-N13-H37 -175°; C9-C10-N14-C15 76°; C10-N14-C15-N16 -75° | 0.0 |
| 2 | C8-C9-C10-C11 -6°; C9-C10-C12-N13 165°; C10-C12-N13-H37 -88°; C9-C10-N14-C15 60°; C10-N14-C15-N16 -161° | 5.8 |
| 3 | C8-C9-C10-C11 -10°; C9-C10-C12-N13 -62°; C10-C12-N13-H37 54°; C9-C10-N14-C15 51°; C10-N14-C15-N16 64° | 5.8 |
| 4 | C8-C9-C10-C11 -5°; C9-C10-C12-N13 166°; C10-C12-N13-H37 -57°; C9-C10-N14-C15 42°; C10-N14-C15-N16 58° | 8.5 |
| 5 | C8-C9-C10-C11 153°; C9-C10-C12-N13 -57°; C10-C12-N13-H37 -169°; C9-C10-N14-C15 71°; C10-N14-C15-N16 -176° | 26.4 |

**Cn1cncc1C(=O)OCCP(C)C**

| conformer | shape | energy above the lowest (kJ/mol) |
| --- | --- | --- |
| 1 | C5-C6-C7-O8 -180°; C6-C7-O9-C10 -178°; C7-O9-C10-C11 82°; O9-C10-C11-P12 178°; C10-C11-P12-C13 179° | 0.0 |
| 2 | C5-C6-C7-O8 177°; C6-C7-O9-C10 179°; C7-O9-C10-C11 177°; O9-C10-C11-P12 -67°; C10-C11-P12-C13 -174° | 0.2 |
| 3 | C5-C6-C7-O8 -178°; C6-C7-O9-C10 176°; C7-O9-C10-C11 -99°; O9-C10-C11-P12 61°; C10-C11-P12-C13 175° | 0.4 |
| 4 | C5-C6-C7-O8 -179°; C6-C7-O9-C10 -179°; C7-O9-C10-C11 82°; O9-C10-C11-P12 174°; C10-C11-P12-C13 -78° | 1.6 |
| 5 | C5-C6-C7-O8 -180°; C6-C7-O9-C10 180°; C7-O9-C10-C11 179°; O9-C10-C11-P12 177°; C10-C11-P12-C13 178° | 1.8 |

**Cn1cncc1/N=C/c1cc2snnc2cn1**

| conformer | shape | energy above the lowest (kJ/mol) |
| --- | --- | --- |
| 1 | C5-C6-N7-C8 3°; N7-C8-C9-C10 0° | 0.0 |
| 2 | C5-C6-N7-C8 -7°; N7-C8-C9-C10 179° | 14.5 |

**Cn1cnnc1C(=O)N[C@@]12NCCCC[C@@H](NO)[C@H]1[C@@H]([N+](=O)[O-])N2**

| conformer | shape | energy above the lowest (kJ/mol) |
| --- | --- | --- |
| 1 | N5-C6-C7-O8 162°; C6-C7-N9-C10 160°; C7-N9-C10-N11 90°; C15-C16-N17-O18 -157°; C16-N17-O18-H41 -140°; hydrogen bond O18-H···N5 1.95 Å; hydrogen bond N24-H···O8 2.23 Å | 0.0 |
| 2 | N5-C6-C7-O8 157°; C6-C7-N9-C10 149°; C7-N9-C10-N11 80°; C15-C16-N17-O18 -171°; C16-N17-O18-H41 -141°; hydrogen bond O18-H···N5 2.04 Å | 11.7 |
| 3 | N5-C6-C7-O8 -166°; C6-C7-N9-C10 -175°; C7-N9-C10-N11 34°; C15-C16-N17-O18 -35°; C16-N17-O18-H41 115°; hydrogen bond N11-H···O8 2.22 Å; hydrogen bond N17-H···O22 2.27 Å; hydrogen bond O18-H···N5 2.12 Å | 19.7 |
| 4 | N5-C6-C7-O8 -175°; C6-C7-N9-C10 175°; C7-N9-C10-N11 68°; C15-C16-N17-O18 -125°; C16-N17-O18-H41 -105°; hydrogen bond O18-H···O23 1.96 Å | 21.5 |